# Bond strengths, computed (isolated molecules, 298.15 K, some bonds left out, machine-learned potential, ±0.02 eV)

## O=Cc1cc(F)oc1CO

{"bond": "C-C", "radicals_formed": "formyl radical ([CH]=O) + OCc1[c]cc(F)o1", "bond_dissociation_enthalpy_ev": 4.647}
{"bond": "C-F", "radicals_formed": "O=Cc1c[c]oc1CO + fluorine atom ([F])", "bond_dissociation_enthalpy_ev": 5.654}
{"bond": "C-C", "radicals_formed": "O=Cc1[c]oc(F)c1 + [CH2]O", "bond_dissociation_enthalpy_ev": 4.794}
{"bond": "C-O", "radicals_formed": "[CH2]c1oc(F)cc1C=O + hydroxyl radical ([OH])", "bond_dissociation_enthalpy_ev": 3.295}
{"bond": "C-H", "radicals_formed": "O=[C]c1cc(F)oc1CO + hydrogen atom ([H])", "bond_dissociation_enthalpy_ev": 3.992}
{"bond": "C-H", "radicals_formed": "O=Cc1[c]c(F)oc1CO + hydrogen atom ([H])", "bond_dissociation_enthalpy_ev": 5.310}
{"bond": "C-H", "radicals_formed": "O=Cc1cc(F)oc1[CH]O + hydrogen atom ([H])", "bond_dissociation_enthalpy_ev": 3.117}
{"bond": "O-H", "radicals_formed": "[O]Cc1oc(F)cc1C=O + hydrogen atom ([H])", "bond_dissociation_enthalpy_ev": 4.704}

## O=Cc1oc(Cc2ccccc2)cc1C(=O)O

{"bond": "C-C", "radicals_formed": "formyl radical ([CH]=O) + O=C(O)c1[c]oc(Cc2ccccc2)c1", "bond_dissociation_enthalpy_ev": 4.673}
{"bond": "C-C", "radicals_formed": "O=Cc1o[c]cc1C(=O)O + benzyl radical ([CH2]c1ccccc1)", "bond_dissociation_enthalpy_ev": 4.424}
{"bond": "C-C", "radicals_formed": "[CH2]c1cc(C(=O)O)c(C=O)o1 + phenyl radical ([c]1ccccc1)", "bond_dissociation_enthalpy_ev": 3.792}
{"bond": "C-C", "radicals_formed": "O=Cc1[c]cc(Cc2ccccc2)o1 + O=[C]O", "bond_dissociation_enthalpy_ev": 4.948}
{"bond": "C-O", "radicals_formed": "O=[C]c1cc(Cc2ccccc2)oc1C=O + hydroxyl radical ([OH])", "bond_dissociation_enthalpy_ev": 4.855}
{"bond": "C-H", "radicals_formed": "O=[C]c1oc(Cc2ccccc2)cc1C(=O)O + hydrogen atom ([H])", "bond_dissociation_enthalpy_ev": 4.119}
{"bond": "C-H", "radicals_formed": "O=Cc1oc([CH]c2ccccc2)cc1C(=O)O + hydrogen atom ([H])", "bond_dissociation_enthalpy_ev": 3.452}
{"bond": "C-H", "radicals_formed": "O=Cc1oc(Cc2[c]cccc2)cc1C(=O)O + hydrogen atom ([H])", "bond_dissociation_enthalpy_ev": 4.897}
{"bond": "C-H", "radicals_formed": "O=Cc1oc(Cc2c[c]ccc2)cc1C(=O)O + hydrogen atom ([H])", "bond_dissociation_enthalpy_ev": 4.899}
{"bond": "C-H", "radicals_formed": "O=Cc1oc(Cc2cc[c]cc2)cc1C(=O)O + hydrogen atom ([H])", "bond_dissociation_enthalpy_ev": 4.908}
{"bond": "C-H", "radicals_formed": "O=Cc1oc(Cc2ccccc2)[c]c1C(=O)O + hydrogen atom ([H])", "bond_dissociation_enthalpy_ev": 5.322}
{"bond": "O-H", "radicals_formed": "[O]C(=O)c1cc(Cc2ccccc2)oc1C=O + hydrogen atom ([H])", "bond_dissociation_enthalpy_ev": 4.873}

## O=[N+]([O-])c1cc([N+](=O)[O-])c(C(F)(F)F)o1

{"bond": "C-C", "radicals_formed": "O=[N+]([O-])c1[c]oc([N+](=O)[O-])c1 + F[C](F)F", "bond_dissociation_enthalpy_ev": 4.810}
{"bond": "C-F", "radicals_formed": "O=[N+]([O-])c1cc([N+](=O)[O-])c([C](F)F)o1 + fluorine atom ([F])", "bond_dissociation_enthalpy_ev": 4.896}
{"bond": "C-H", "radicals_formed": "O=[N+]([O-])c1[c]c([N+](=O)[O-])c(C(F)(F)F)o1 + hydrogen atom ([H])", "bond_dissociation_enthalpy_ev": 5.431}
{"bond": "C-N", "radicals_formed": "O=[N+]([O-])c1c[c]c(C(F)(F)F)o1 + O=[N+][O-]", "bond_dissociation_enthalpy_ev": 3.036}

## OCc1cc(O)c(CO)o1

{"bond": "C-O", "radicals_formed": "hydroxyl radical ([OH]) + [CH2]c1cc(O)c(CO)o1", "bond_dissociation_enthalpy_ev": 3.308}
{"bond": "C-C", "radicals_formed": "[CH2]O + OCc1o[c]cc1O", "bond_dissociation_enthalpy_ev": 4.666}
{"bond": "C-O", "radicals_formed": "OCc1[c]cc(CO)o1 + hydroxyl radical ([OH])", "bond_dissociation_enthalpy_ev": 4.987}
{"bond": "C-C", "radicals_formed": "OCc1cc(O)[c]o1 + [CH2]O", "bond_dissociation_enthalpy_ev": 4.793}
{"bond": "C-O", "radicals_formed": "[CH2]c1oc(CO)cc1O + hydroxyl radical ([OH])", "bond_dissociation_enthalpy_ev": 3.350}
{"bond": "O-H", "radicals_formed": "[O]Cc1cc(O)c(CO)o1 + hydrogen atom ([H])", "bond_dissociation_enthalpy_ev": 4.613}
{"bond": "C-H", "radicals_formed": "O[CH]c1cc(O)c(CO)o1 + hydrogen atom ([H])", "bond_dissociation_enthalpy_ev": 3.476}
{"bond": "C-H", "radicals_formed": "OCc1[c]c(O)c(CO)o1 + hydrogen atom ([H])", "bond_dissociation_enthalpy_ev": 5.242}
{"bond": "O-H", "radicals_formed": "[O]c1cc(CO)oc1CO + hydrogen atom ([H])", "bond_dissociation_enthalpy_ev": 3.452}
{"bond": "C-H", "radicals_formed": "O[CH]c1oc(CO)cc1O + hydrogen atom ([H])", "bond_dissociation_enthalpy_ev": 3.545}
{"bond": "O-H", "radicals_formed": "[O]Cc1oc(CO)cc1O + hydrogen atom ([H])", "bond_dissociation_enthalpy_ev": 4.542}